**Electron affinities of radicals (computed, isolated molecules, 298.15 K, ±0.02 eV)**

radical	anion	electron affinity (eV)
O=S1(=O)[CH]CC=C1Cc1ccccc1	O=S1(=O)[CH-]CC=C1Cc1ccccc1	1.837
[CH2]C(=O)OCC(C)C=O	[CH2-]C(=O)OCC(C)C=O	2.099
C[C](C=O)COC(C)=O	CC(=O)OC[C-](C)C=O	2.120
CS[CH]C(=O)SCC1CC1	CS[CH-]C(=O)SCC1CC1	2.120
[CH2]C(=O)Nc1ccc2ccc(C(C)C)cc2n1	[CH2-]C(=O)Nc1ccc2ccc(C(C)C)cc2n1	2.175
O=C(O)[C]1CC(C(=O)O)C(=O)O1	O=C(O)[C-]1CC(C(=O)O)C(=O)O1	2.357
NC([S])c1ccccc1	NC([S-])c1ccccc1	2.425
CC(=O)[N]c1ccc2ccc(C(C)C)cc2n1	CC(=O)[N-]c1ccc2ccc(C(C)C)cc2n1	3.025
O=C(O)[C]1CC(C(=O)O)OC1=O	O=C(O)[C-]1CC(C(=O)O)OC1=O	3.293
[O]C(=O)C1CC(C(=O)O)OC1=O	O=C(O)C1CC(C(=O)[O-])C(=O)O1	4.367
[O]C(=O)C1CC(C(=O)O)C(=O)O1	O=C([O-])C1CC(C(=O)O)C(=O)O1	4.563